Conformers (calculated, isolated molecules, atoms numbered as in the SMILES, hydrogens last, ±0.4 kJ/mol)

CN(c1ccc(C(=O)O)cc1)C1CCC1:

conformer	shape	energy above the lowest (kJ/mol)
1	C1-N2-C3-C4 130°; C5-C6-C7-O8 179°; C6-C7-O9-H21 180°; C1-N2-C12-C13 159°	0.0
2	C1-N2-C3-C4 52°; C5-C6-C7-O8 -180°; C6-C7-O9-H21 -180°; C1-N2-C12-C13 -159°	0.2
3	C1-N2-C3-C4 -162°; C5-C6-C7-O8 -1°; C6-C7-O9-H21 180°; C1-N2-C12-C13 72°	1.0
4	C1-N2-C3-C4 162°; C5-C6-C7-O8 -179°; C6-C7-O9-H21 -180°; C1-N2-C12-C13 -72°	1.1

C=CO[C@@H](/C=C/CO)SC:

conformer	shape	energy above the lowest (kJ/mol)
1	C1-C2-O3-C4 174°; C2-O3-C4-C5 170°; O3-C4-C5-C6 8°; C5-C6-C7-O8 -121°; C6-C7-O8-H19 58°	0.0
2	C1-C2-O3-C4 -10°; C2-O3-C4-C5 84°; O3-C4-C5-C6 9°; C5-C6-C7-O8 -7°; C6-C7-O8-H19 -65°	1.9
3	C1-C2-O3-C4 -8°; C2-O3-C4-C5 83°; O3-C4-C5-C6 11°; C5-C6-C7-O8 120°; C6-C7-O8-H19 -53°	2.9
4	C1-C2-O3-C4 -8°; C2-O3-C4-C5 83°; O3-C4-C5-C6 9°; C5-C6-C7-O8 5°; C6-C7-O8-H19 65°	3.4
5	C1-C2-O3-C4 -4°; C2-O3-C4-C5 81°; O3-C4-C5-C6 -134°; C5-C6-C7-O8 121°; C6-C7-O8-H19 -57°	4.5